# Electron affinities of radicals (calculated, isolated molecules, 298.15 K, ±1.9 kJ/mol)

{"radical": "[O]C=COCC(F)(F)F", "anion": "[O-]C=COCC(F)(F)F", "electron_affinity_kj_per_mol": 192.8}
{"radical": "[O]CC=COC[SiH3]", "anion": "[O-]CC=COC[SiH3]", "electron_affinity_kj_per_mol": 191.9}
{"radical": "[C]#CC(C=C)OC=C", "anion": "[C-]#CC(C=C)OC=C", "electron_affinity_kj_per_mol": 331.1}